**Computed conformers (isolated molecules, atoms numbered as in the SMILES, hydrogens last, from a machine-learned potential, ±0.004 eV)**

**CC(C)[C@H]1C[C@@H](B(O)O)[C@H](C(=O)NC(F)(F)F)c2nnccc2O1**

conformer	shape	ΔE (eV)
1	C1-C2-C4-C5 59°; C5-C6-B7-O8 -100°; C6-B7-O8-H36 -28°; C6-B7-O9-H37 -174°; C6-C10-C11-O12 24°; hydrogen bond N13-H···N19 1.85 Å	0.000
2	C1-C2-C4-C5 -56°; C5-C6-B7-O8 55°; C6-B7-O8-H36 -174°; C6-B7-O9-H37 -28°; C6-C10-C11-O12 23°; hydrogen bond N13-H···N19 1.85 Å	0.006
3	C1-C2-C4-C5 -60°; C5-C6-B7-O8 -100°; C6-B7-O8-H36 170°; C6-B7-O9-H37 -179°; C6-C10-C11-O12 26°; hydrogen bond N13-H···N19 1.83 Å	0.042
4	C1-C2-C4-C5 56°; C5-C6-B7-O8 -99°; C6-B7-O8-H36 -15°; C6-B7-O9-H37 -179°; C6-C10-C11-O12 -20°	0.102
5	C1-C2-C4-C5 176°; C5-C6-B7-O8 -85°; C6-B7-O8-H36 180°; C6-B7-O9-H37 174°; C6-C10-C11-O12 36°; hydrogen bond N13-H···N19 1.88 Å	0.159

**O=C(O)c1cccc(CO)n1**

conformer	shape	ΔE (eV)
1	O1-C2-O3-H12 180°; O1-C2-C4-C5 0°; C7-C8-C9-O10 -1°; C8-C9-O10-H18 179°; hydrogen bond O3-H···N11 1.98 Å	0.000
2	O1-C2-O3-H12 180°; O1-C2-C4-C5 -1°; C7-C8-C9-O10 135°; C8-C9-O10-H18 45°; hydrogen bond O3-H···N11 2.01 Å	0.026
3	O1-C2-O3-H12 0°; O1-C2-C4-C5 0°; C7-C8-C9-O10 -180°; C8-C9-O10-H18 -1°; hydrogen bond O10-H···N11 1.98 Å	0.071
4	O1-C2-O3-H12 0°; O1-C2-C4-C5 180°; C7-C8-C9-O10 180°; C8-C9-O10-H18 1°; hydrogen bond O10-H···N11 1.98 Å	0.117

**C=C[C@H](F)CC1CC1**

conformer	shape	ΔE (eV)
1	C1-C2-C3-F4 5°; C2-C3-C5-C6 -176°; C3-C5-C6-C7 84°	0.000
2	C1-C2-C3-F4 -121°; C2-C3-C5-C6 -179°; C3-C5-C6-C7 84°	0.003
3	C1-C2-C3-F4 -125°; C2-C3-C5-C6 -69°; C3-C5-C6-C7 -153°	0.004
4	C1-C2-C3-F4 4°; C2-C3-C5-C6 -64°; C3-C5-C6-C7 -150°	0.020
5	C1-C2-C3-F4 4°; C2-C3-C5-C6 -65°; C3-C5-C6-C7 160°	0.021

**O=C(O)Oc1c(O)nc(Oc2onnc2OC(F)(F)F)c(Br)c1Br**

conformer	shape	ΔE (eV)
1	O1-C2-O3-H25 0°; O1-C2-O4-C5 -2°; C2-O4-C5-C6 -82°; C5-C6-O7-H26 179°; N8-C9-O10-C11 3°	0.000
2	O1-C2-O3-H25 0°; O1-C2-O4-C5 3°; C2-O4-C5-C6 79°; C5-C6-O7-H26 -180°; N8-C9-O10-C11 23°	0.002
3	O1-C2-O3-H25 0°; O1-C2-O4-C5 -2°; C2-O4-C5-C6 -82°; C5-C6-O7-H26 -179°; N8-C9-O10-C11 -13°	0.027
4	O1-C2-O3-H25 179°; O1-C2-O4-C5 -3°; C2-O4-C5-C6 -83°; C5-C6-O7-H26 -179°; N8-C9-O10-C11 -14°	0.082
5	O1-C2-O3-H25 -1°; O1-C2-O4-C5 178°; C2-O4-C5-C6 -84°; C5-C6-O7-H26 179°; N8-C9-O10-C11 2°	0.112

**C=CCC/C(=N/C)c1ccc(C(F)(F)F)cc1**

conformer	shape	ΔE (eV)
1	C1-C2-C3-C4 126°; C2-C3-C4-C5 -59°; C3-C4-C5-N6 116°; C4-C5-C8-C9 -62°; C10-C11-C12-F13 -91°	0.000
2	C1-C2-C3-C4 -7°; C2-C3-C4-C5 -65°; C3-C4-C5-N6 128°; C4-C5-C8-C9 109°; C10-C11-C12-F13 -161°	0.012
3	C1-C2-C3-C4 -120°; C2-C3-C4-C5 -178°; C3-C4-C5-N6 113°; C4-C5-C8-C9 -63°; C10-C11-C12-F13 90°	0.035
4	C1-C2-C3-C4 -118°; C2-C3-C4-C5 180°; C3-C4-C5-N6 114°; C4-C5-C8-C9 116°; C10-C11-C12-F13 -26°	0.036
5	C1-C2-C3-C4 -115°; C2-C3-C4-C5 -176°; C3-C4-C5-N6 -108°; C4-C5-C8-C9 65°; C10-C11-C12-F13 58°	0.041

**C=CCC/C(=N\C)c1ccc(C(F)(F)F)cc1**

conformer	shape	ΔE (eV)
1	C1-C2-C3-C4 119°; C2-C3-C4-C5 -178°; C3-C4-C5-N6 -94°; C4-C5-C8-C9 176°; C10-C11-C12-F13 -84°	0.000
2	C1-C2-C3-C4 1°; C2-C3-C4-C5 -179°; C3-C4-C5-N6 -94°; C4-C5-C8-C9 -5°; C10-C11-C12-F13 -32°	0.004
3	C1-C2-C3-C4 -117°; C2-C3-C4-C5 -179°; C3-C4-C5-N6 -94°; C4-C5-C8-C9 176°; C10-C11-C12-F13 -90°	0.004
4	C1-C2-C3-C4 118°; C2-C3-C4-C5 61°; C3-C4-C5-N6 -107°; C4-C5-C8-C9 -166°; C10-C11-C12-F13 152°	0.005
5	C1-C2-C3-C4 -111°; C2-C3-C4-C5 63°; C3-C4-C5-N6 -110°; C4-C5-C8-C9 -159°; C10-C11-C12-F13 -89°	0.005